Heats of reaction, computed (gas phase, 298.15 K, machine-learned potential, ±3 kJ/mol)

| reaction | reaction enthalpy (kJ/mol) | Gibbs energy of reaction (kJ/mol) |
| --- | --- | --- |
| CC(C)CN=CCC(C)(C)C + C -> CCC + CCN=CCC(C)(C)C | 20 | 10 |